## Conformers, calculated (gas phase, atoms numbered as in the SMILES, hydrogens last, ±0.004 eV)

### CO[C@@H]1C[C@@H](/N=N/[C@@H]2CCCOCC2)CC[C@@H]1F

conformer: shape | energy above the lowest (eV)
1: C1-O2-C3-C4 -155°; C4-C5-N6-N7 -130°; N6-N7-C8-C9 -113°; O2 on C3 axial; N6 on C5 equatorial; F18 on C17 equatorial | 0.000
2: C1-O2-C3-C4 -77°; C4-C5-N6-N7 -112°; N6-N7-C8-C9 -105°; O2 on C3 axial; N6 on C5 equatorial; F18 on C17 equatorial | 0.016
3: C1-O2-C3-C4 -79°; C4-C5-N6-N7 -118°; N6-N7-C8-C9 -107°; O2 on C3 axial; N6 on C5 equatorial; F18 on C17 equatorial | 0.017
4: C1-O2-C3-C4 -66°; C4-C5-N6-N7 -117°; N6-N7-C8-C9 -106° | 0.125
5: C1-O2-C3-C4 -149°; C4-C5-N6-N7 -111°; N6-N7-C8-C9 -122° | 0.137

### CO[C@@H]1C[C@@H](/N=N/[C@@H]2CCCOCC2)CC[C@H]1F

1: C1-O2-C3-C4 -67°; C4-C5-N6-N7 -126°; N6-N7-C8-C9 -130°; O2 on C3 axial; N6 on C5 equatorial; F18 on C17 axial | 0.000
2: C1-O2-C3-C4 -152°; C4-C5-N6-N7 -123°; N6-N7-C8-C9 -122°; O2 on C3 axial; N6 on C5 equatorial; F18 on C17 axial | 0.026
3: C1-O2-C3-C4 -154°; C4-C5-N6-N7 -109°; N6-N7-C8-C9 -121°; O2 on C3 equatorial; N6 on C5 axial; F18 on C17 equatorial | 0.047
4: C1-O2-C3-C4 -71°; C4-C5-N6-N7 -111°; N6-N7-C8-C9 16°; O2 on C3 axial; N6 on C5 equatorial; F18 on C17 axial | 0.049
5: C1-O2-C3-C4 -86°; C4-C5-N6-N7 -114°; N6-N7-C8-C9 -121°; O2 on C3 equatorial; N6 on C5 axial; F18 on C17 equatorial | 0.092

### CO[C@@H]1C[C@@H](/N=N/[C@H]2CCCOCC2)CC[C@@H]1F

1: C1-O2-C3-C4 -150°; C4-C5-N6-N7 -126°; N6-N7-C8-C9 124°; O2 on C3 axial; N6 on C5 equatorial; F18 on C17 equatorial | 0.000
2: C1-O2-C3-C4 -152°; C4-C5-N6-N7 -126°; N6-N7-C8-C9 104°; O2 on C3 axial; N6 on C5 equatorial; F18 on C17 equatorial | 0.020
3: C1-O2-C3-C4 -73°; C4-C5-N6-N7 -120°; N6-N7-C8-C9 126°; O2 on C3 axial; N6 on C5 equatorial; F18 on C17 equatorial | 0.024
4: C1-O2-C3-C4 -152°; C4-C5-N6-N7 6°; N6-N7-C8-C9 111°; O2 on C3 axial; N6 on C5 equatorial; F18 on C17 equatorial | 0.051

### CO[C@@H]1C[C@@H](/N=N/[C@H]2CCCOCC2)CC[C@H]1F

1: C1-O2-C3-C4 -70°; C4-C5-N6-N7 -117°; N6-N7-C8-C9 127°; O2 on C3 axial; N6 on C5 equatorial; F18 on C17 axial | 0.000
2: C1-O2-C3-C4 -155°; C4-C5-N6-N7 -130°; N6-N7-C8-C9 123°; O2 on C3 axial; N6 on C5 equatorial; F18 on C17 axial | 0.032
3: C1-O2-C3-C4 -73°; C4-C5-N6-N7 68°; N6-N7-C8-C9 129°; O2 on C3 axial; N6 on C5 equatorial; F18 on C17 axial | 0.078
4: C1-O2-C3-C4 -71°; C4-C5-N6-N7 -111°; N6-N7-C8-C9 -104°; O2 on C3 axial; N6 on C5 equatorial; F18 on C17 axial | 0.080
5: C1-O2-C3-C4 -72°; C4-C5-N6-N7 6°; N6-N7-C8-C9 -7°; O2 on C3 axial; N6 on C5 equatorial; F18 on C17 axial | 0.102